**Electron affinities of radicals, calculated (gas phase, 298.15 K, ±0.6 kcal/mol)**

| radical | anion | electron affinity (kcal/mol) |
| --- | --- | --- |
| [CH2]C(=O)NC1CCSCC2CCSCC21 | [CH2-]C(=O)NC1CCSCC2CCSCC21 | 41.1 |
| CC(=O)[N]C1CCSCC2CCSCC21 | CC(=O)[N-]C1CCSCC2CCSCC21 | 70.5 |